**Torsional energies (calculated, gas phase, the rest relaxed at each angle, atoms numbered as in the SMILES, hydrogens last, ±0.1 kcal/mol)**

CN(C)c1ccc(-c2ccncc2)[nH]1

C6-C7-C8-C9 angle (degrees): relative energy (kcal/mol)
-165: 0.0
-150: 0.2
-135: 1.0
-120: 2.3
-105: 3.9
-90: 4.8
-75: 3.9
-60: 2.4
-45: 1.0
-30: 0.2
-15: 0.0
0: 0.2
15: 0.0
30: 0.2
45: 1.0
60: 2.4
75: 3.9
90: 4.8
105: 3.9
120: 2.3
135: 1.0
150: 0.2
165: 0.0
180: 0.2

CC[C@@H](Br)C(F)F

C1-C2-C3-Br4 angle (degrees): relative energy (kcal/mol)
-165: 3.1
-150: 4.7
-135: 6.2
-120: 6.2
-105: 4.4
-90: 2.2
-75: 0.6
-60: 0.5
-45: 1.5
-30: 3.2
-15: 4.8
0: 5.3
15: 4.4
30: 2.6
45: 0.9
60: 0.0
75: 0.2
90: 1.4
105: 2.8
120: 3.2
135: 2.5
150: 1.7
165: 1.5
180: 2.0

C#C[C@@H](C=C)SC#N

C2-C3-S6-C7 angle (degrees): relative energy (kcal/mol)
-165: 0.7
-150: 1.9
-135: 2.9
-120: 3.3
-105: 2.9
-90: 2.1
-75: 1.4
-60: 1.2
-45: 1.6
-30: 2.3
-15: 2.9
0: 3.0
15: 2.5
30: 1.8
45: 1.3
60: 1.3
75: 1.9
90: 2.7
105: 3.3
120: 3.1
135: 2.3
150: 1.1
165: 0.1
180: 0.0

C[S@@](=O)[C@@H]1CCC=C[C@@H]1CC#N

C1-S2-C4-C5 angle (degrees): relative energy (kcal/mol)
-165: 0.4
-150: 1.1
-135: 2.1
-120: 2.7
-105: 2.1
-90: 0.7
-75: 0.0
-60: 0.6
-45: 1.8
-30: 3.5
-15: 5.2
0: 5.9
15: 4.8
30: 2.9
45: 2.3
60: 3.6
75: 5.7
90: 7.5
105: 8.7
120: 9.4
135: 8.7
150: 5.5
165: 2.4
180: 0.6